# Bonds broken and formed, computed (gas phase, 298.15 K, bond dissociation enthalpies in kJ/mol, machine-learned potential, ±2 kJ/mol)

C=Cc1cc2ccc(F)cc2o1 + hydrogen fluoride (F) → Fc1ccc2cc(F)oc2c1 + ethylene (C=C): ΔH 89.7 kJ/mol
  broken: C-C in C=Cc1cc2ccc(F)cc2o1 530.8, F-H in hydrogen fluoride (F) 570.3
  formed: C-F in Fc1ccc2cc(F)oc2c1 549.3, C-H in ethylene (C=C) 462.1

CC(=O)NCCF + methane (C) → ethane (CC) + O=CNCCF: ΔH 37.6 kJ/mol
  broken: C-C in CC(=O)NCCF 372.5, C-H in methane (C) 438.0
  formed: C-C in ethane (CC) 376.5, C-H in O=CNCCF 396.4

NCCC(=O)c1cccc(O)c1 + ammonia (N) → NCCC(=O)c1cccc(N)c1 + water (O): ΔH -16.9 kJ/mol
  broken: C-O in NCCC(=O)c1cccc(O)c1 468.4, N-H in ammonia (N) 448.6
  formed: C-N in NCCC(=O)c1cccc(N)c1 437.5, O-H in water (O) 496.4